Relaxed molecules, computed positions (Å). Atoms in the order of the SMILES, hydrogens last

## Nc1ccc(-c2cccc(/C=C/C=O)c2)cc1

atom	x (Å)	y (Å)	z (Å)
N1	3.803	0.782	-3.790
C2	2.705	0.687	-2.935
C3	2.885	0.540	-1.559
C4	1.793	0.508	-0.705
C5	0.488	0.624	-1.190
C6	-0.673	0.587	-0.277
C7	-1.793	1.394	-0.509
C8	-2.887	1.352	0.345
C9	-2.878	0.508	1.448
C10	-1.769	-0.301	1.708
C11	-1.794	-1.171	2.882
C12	-0.795	-1.938	3.348
C13	-0.997	-2.739	4.555
O14	-0.148	-3.443	5.057
C15	-0.679	-0.256	0.833
C16	0.319	0.774	-2.568
C17	1.405	0.805	-3.429
H18	4.638	0.339	-3.446
H19	3.612	0.520	-4.743
H20	3.887	0.464	-1.156
H21	1.961	0.415	0.360
H22	-1.794	2.072	-1.351
H23	-3.741	1.986	0.156
H24	-3.728	0.477	2.117
H25	-2.729	-1.178	3.436
H26	0.179	-1.995	2.883
H27	-2.005	-2.663	5.003
H28	0.169	-0.905	1.001
H29	-0.680	0.842	-2.979
H30	1.246	0.917	-4.494

## O=C(O)NC1CCC1

atom	x (Å)	y (Å)	z (Å)
O1	2.282	0.400	1.710
C2	1.494	-0.516	1.740
O3	1.564	-1.522	2.650
N4	0.446	-0.703	0.909
C5	0.108	0.223	-0.132
C6	-1.299	0.855	-0.162
C7	-1.215	0.799	-1.704
C8	-0.146	-0.308	-1.556
H9	2.331	-1.317	3.193
H10	-0.135	-1.505	1.074
H11	0.878	0.990	-0.134
H12	-1.438	1.815	0.327
H13	-2.040	0.146	0.209
H14	-0.783	1.711	-2.109
H15	-2.121	0.557	-2.251
H16	0.690	-0.335	-2.249
H17	-0.615	-1.292	-1.515

## O=[N+]([O-])c1ccc(/C=C\C=C\O)cc1

atom	x (Å)	y (Å)	z (Å)
O1	2.438	-3.768	2.167
N2	2.614	-2.966	1.262
O3	3.681	-2.781	0.693
C4	1.465	-2.168	0.826
C5	1.638	-1.239	-0.188
C6	0.546	-0.488	-0.596
C7	-0.709	-0.655	0.002
C8	-1.890	0.112	-0.414
C9	-1.932	1.416	-0.755
C10	-0.848	2.374	-0.715
C11	-1.024	3.633	-1.143
O12	-0.100	4.621	-1.122
C13	-0.847	-1.624	1.004
C14	0.235	-2.378	1.430
H15	2.607	-1.128	-0.650
H16	0.659	0.210	-1.412
H17	-2.824	-0.434	-0.409
H18	-2.896	1.813	-1.053
H19	0.108	2.080	-0.300
H20	-1.959	3.975	-1.561
H21	0.714	4.286	-0.735
H22	-1.816	-1.777	1.461
H23	0.142	-3.118	2.209

## O=CCC(CC=O)Cc1ccccc1

atom	x (Å)	y (Å)	z (Å)
O1	1.364	0.499	2.493
C2	1.079	1.381	1.715
C3	-0.112	1.398	0.805
C4	-1.014	0.167	0.816
C5	-1.696	-0.049	2.162
C6	-2.702	0.999	2.537
O7	-3.007	1.944	1.848
C8	-0.279	-1.116	0.392
C9	0.460	-0.962	-0.908
C10	-0.237	-0.809	-2.109
C11	0.440	-0.617	-3.307
C12	1.831	-0.575	-3.324
C13	2.536	-0.732	-2.137
C14	1.854	-0.922	-0.939
H15	1.726	2.274	1.638
H16	0.276	1.575	-0.203
H17	-0.690	2.294	1.049
H18	-1.797	0.365	0.078
H19	-2.232	-1.005	2.170
H20	-0.962	-0.123	2.968
H21	-3.181	0.857	3.523
H22	-1.021	-1.912	0.298
H23	0.417	-1.408	1.177
H24	-1.320	-0.844	-2.104
H25	-0.116	-0.500	-4.227
H26	2.359	-0.427	-4.255
H27	3.617	-0.707	-2.142
H28	2.405	-1.043	-0.016

## O=[N+]([O-])C=C=CCO

atom	x (Å)	y (Å)	z (Å)
O1	-2.060	2.760	1.123
N2	-1.500	1.933	0.419
O3	-1.269	2.055	-0.774
C4	-1.075	0.707	1.096
C5	-0.593	-0.286	0.401
C6	-0.087	-1.247	-0.319
C7	1.376	-1.325	-0.668
O8	2.127	-0.243	-0.181
H9	-1.219	0.742	2.163
H10	-0.742	-2.016	-0.714
H11	1.803	-2.223	-0.225
H12	1.461	-1.423	-1.754
H13	1.777	0.565	-0.564

## O=C[C@H]1C(=O)NC(=O)[C@@H]1C1CC1

atom	x (Å)	y (Å)	z (Å)
O1	1.044	2.516	-0.474
C2	1.016	2.093	0.654
C3	0.414	0.752	1.023
C4	-0.573	0.921	2.171
O5	-0.385	1.499	3.211
N6	-1.734	0.283	1.796
C7	-1.700	-0.292	0.528
O8	-2.597	-0.928	0.044
C9	-0.352	0.049	-0.095
C10	0.338	-1.153	-0.674
C11	0.024	-1.571	-2.078
C12	1.350	-0.933	-1.766
H13	1.430	2.663	1.498
H14	1.234	0.138	1.407
H15	-2.544	0.233	2.393
H16	-0.543	0.765	-0.898
H17	0.546	-1.946	0.034
H18	0.006	-2.627	-2.294
H19	-0.708	-0.985	-2.613
H20	2.227	-1.562	-1.776
H21	1.509	0.085	-2.088

## CS(=O)(=O)[C@H]1C=C1c1ccccc1

atom	x (Å)	y (Å)	z (Å)
C1	3.829	-1.056	-0.897
S2	2.323	-0.132	-0.875
O3	1.986	0.182	-2.237
O4	2.458	0.915	0.096
C5	1.115	-1.285	-0.282
C6	0.896	-1.466	1.185
C7	0.021	-0.729	0.572
C8	-1.159	0.091	0.486
C9	-2.003	0.246	1.590
C10	-3.133	1.043	1.489
C11	-3.426	1.689	0.288
C12	-2.585	1.540	-0.809
C13	-1.452	0.741	-0.715
H14	4.073	-1.359	0.117
H15	4.591	-0.389	-1.290
H16	3.708	-1.916	-1.552
H17	0.926	-2.068	-1.012
H18	1.281	-1.937	2.067
H19	-1.766	-0.258	2.516
H20	-3.786	1.162	2.341
H21	-4.307	2.309	0.213
H22	-2.809	2.046	-1.736
H23	-0.781	0.627	-1.556

## CC(C)/C=C/CC(C)C

atom	x (Å)	y (Å)	z (Å)
C1	-0.133	-2.633	-2.514
C2	-0.125	-2.245	-1.037
C3	0.954	-3.025	-0.289
C4	0.091	-0.770	-0.883
C5	-0.766	0.079	-0.315
C6	-0.540	1.551	-0.164
C7	-0.508	2.020	1.295
C8	0.656	1.395	2.050
C9	-0.438	3.540	1.358
H10	-0.917	-2.106	-3.056
H11	-0.290	-3.705	-2.634
H12	0.823	-2.381	-2.976
H13	-1.099	-2.493	-0.604
H14	1.942	-2.777	-0.682
H15	0.808	-4.099	-0.405
H16	0.946	-2.788	0.775
H17	1.029	-0.383	-1.277
H18	-1.701	-0.310	0.082
H19	0.402	1.826	-0.647
H20	-1.336	2.094	-0.684
H21	-1.442	1.698	1.769
H22	0.664	1.718	3.091
H23	1.604	1.699	1.598
H24	0.610	0.307	2.028
H25	-1.277	3.999	0.835
H26	-0.445	3.892	2.390
H27	0.484	3.895	0.892